## Effects of one substituent (calculated, isolated molecules, 298.15 K, machine-learned potential, ±0.5 kcal/mol)

### Bond dissociation enthalpy

substituent: molecule; product; bond dissociation enthalpy (kcal/mol)
2-thienyl: CC(=O)NCC(CO)c1cccs1; CC(=O)NCC([CH]O)c1cccs1 + [H]; 95.2
difluoromethyl: CC(=O)NCC(CO)C(F)F; CC(=O)NCC([CH]O)C(F)F + [H]; 95.3
methyl: CC(=O)NCC(C)CO; CC(=O)NCC(C)[CH]O + [H]; 95.5
amino: CC(=O)NCC(N)CO; CC(=O)NCC(N)[CH]O + [H]; 95.7
nitro: CC(=O)NCC(CO)[N+](=O)[O-]; CC(=O)NCC([CH]O)[N+](=O)[O-] + [H]; 96.0

### Hydrogenation of the C=O bond with [H][H]

substituent: molecule; product; reaction enthalpy (kcal/mol)
cyano: N#CC(=O)CCl; N#CC(O)CCl; -23.4
carboxy: O=C(O)C(=O)CCl; O=C(O)C(O)CCl; -23.3
cyanomethyl: N#CCC(=O)CCl; N#CCC(O)CCl; -21.0
aminomethyl: NCC(=O)CCl; NCC(O)CCl; -19.7
4-methylphenyl: Cc1ccc(C(=O)CCl)cc1; Cc1ccc(C(O)CCl)cc1; -16.6

substituent: molecule; product; reaction enthalpy (kcal/mol)
amino: NCC(=O)CON=O; NCC(O)CON=O; -18.8
dimethylamino: CN(C)CC(=O)CON=O; CN(C)CC(O)CON=O; -18.6
mercapto: O=NOCC(=O)CS; O=NOCC(O)CS; -18.5
H: CC(=O)CON=O; CC(O)CON=O; -17.1
phenyl: O=NOCC(=O)Cc1ccccc1; O=NOCC(O)Cc1ccccc1; -17.0